## Conformers, computed (isolated molecules, atoms numbered as in the SMILES, hydrogens last, ±0.1 kcal/mol)

### C=CC/C(=N/O)P(C)C

conformer: shape | relative energy (kcal/mol)
1: C1-C2-C3-C4 10°; C2-C3-C4-N5 -106°; C4-N5-O6-H15 -176°; C3-C4-P7-C8 19° | 0.00
2: C1-C2-C3-C4 130°; C2-C3-C4-N5 105°; C4-N5-O6-H15 177°; C3-C4-P7-C8 -127° | 0.19
3: C1-C2-C3-C4 -21°; C2-C3-C4-N5 100°; C4-N5-O6-H15 -174°; C3-C4-P7-C8 116° | 0.46
4: C1-C2-C3-C4 121°; C2-C3-C4-N5 -106°; C4-N5-O6-H15 -176°; C3-C4-P7-C8 128° | 1.20
5: C1-C2-C3-C4 126°; C2-C3-C4-N5 -3°; C4-N5-O6-H15 -177°; C3-C4-P7-C8 20° | 1.32

### C=CC/C(=N\O)P(C)C

1: C1-C2-C3-C4 123°; C2-C3-C4-N5 75°; C4-N5-O6-H15 178°; C3-C4-P7-C8 67° | 0.00
2: C1-C2-C3-C4 116°; C2-C3-C4-N5 77°; C4-N5-O6-H15 179°; C3-C4-P7-C8 -175° | 0.49
3: C1-C2-C3-C4 -10°; C2-C3-C4-N5 81°; C4-N5-O6-H15 178°; C3-C4-P7-C8 166° | 0.62
4: C1-C2-C3-C4 115°; C2-C3-C4-N5 -87°; C4-N5-O6-H15 -180°; C3-C4-P7-C8 176° | 1.16

### O=S(=O)(N[C@@H]1CNCCc2cccnc2C1)C1CCCCC1

1: O1-S2-N4-C5 26°; S2-N4-C5-C6 -91°; O1-S2-C17-C18 -172°; S2 on C17 axial; hydrogen bond N4-H···N14 2.29 Å | 0.00
2: O1-S2-N4-C5 13°; S2-N4-C5-C6 -83°; O1-S2-C17-C18 -56° | 1.78
3: O1-S2-N4-C5 9°; S2-N4-C5-C6 -82°; O1-S2-C17-C18 64° | 2.06
4: O1-S2-N4-C5 151°; S2-N4-C5-C6 -84°; O1-S2-C17-C18 54° | 2.14

### CC(=O)c1ccc2c(F)c[nH]c2c1

conformer: shape; relative energy (kcal/mol)
1: C1-C2-C4-C5 0°; 0.00
2: C1-C2-C4-C5 -180°; 0.61

### CN1C[C@@H](Cc2ccccc2)CC1=O

conformer: shape | relative energy (kcal/mol)
1: C3-C4-C5-C6 -61°; C4-C5-C6-C7 102° | 0.00
2: C3-C4-C5-C6 180°; C4-C5-C6-C7 76° | 0.24
3: C3-C4-C5-C6 -178°; C4-C5-C6-C7 77° | 0.35
4: C3-C4-C5-C6 52°; C4-C5-C6-C7 84° | 0.58
5: C3-C4-C5-C6 61°; C4-C5-C6-C7 87° | 0.97

### N[C@@H]1CCC[C@@H]2CC[C@H](CO)S[C@H]21

1: H14-N1-C2-C3 -179°; C8-C9-C10-O11 177°; C9-C10-O11-H31 49°; N1 on C2 equatorial; C7 on C6 equatorial; S12 on C13 equatorial; C5 on C6 equatorial; C10 on C9 axial; C2 on C13 equatorial | 0.00
2: H14-N1-C2-C3 179°; C8-C9-C10-O11 56°; C9-C10-O11-H31 177°; N1 on C2 equatorial; C7 on C6 equatorial; S12 on C13 equatorial; C5 on C6 equatorial; C10 on C9 axial; C2 on C13 equatorial | 1.63
3: H14-N1-C2-C3 63°; C8-C9-C10-O11 58°; C9-C10-O11-H31 -74°; N1 on C2 equatorial; C7 on C6 equatorial; S12 on C13 equatorial; C5 on C6 equatorial; C10 on C9 axial; C2 on C13 equatorial | 2.16
4: H14-N1-C2-C3 -64°; C8-C9-C10-O11 -63°; C9-C10-O11-H31 -168°; N1 on C2 equatorial; C7 on C6 equatorial; S12 on C13 equatorial; C5 on C6 equatorial; C10 on C9 axial; C2 on C13 equatorial | 3.28
5: H14-N1-C2-C3 -53°; C8-C9-C10-O11 55°; C9-C10-O11-H31 70°; N1 on C2 equatorial; C7 on C6 equatorial; S12 on C13 equatorial; C5 on C6 equatorial; C10 on C9 axial; C2 on C13 equatorial | 3.52